Enthalpies of homolysis (calculated, isolated molecules, 298.15 K, some bonds left out, ±0.6 kcal/mol)

Cc1ccc(C(CN)Cc2ccc(Cl)cc2)cc1

| bond | radicals formed | enthalpy of homolysis (kcal/mol) |
| --- | --- | --- |
| C-H | Cc1ccc(C(CN)Cc2c[c]c(Cl)cc2)cc1 + [H] (hydrogen atom) | 114.2 |
| C-H | Cc1ccc(C(CN)Cc2[c]cc(Cl)cc2)cc1 + [H] (hydrogen atom) | 112.6 |
| C-H | Cc1[c]cc(C(CN)Cc2ccc(Cl)cc2)cc1 + [H] (hydrogen atom) | 112.4 |
| C-H | Cc1c[c]c(C(CN)Cc2ccc(Cl)cc2)cc1 + [H] (hydrogen atom) | 111.7 |
| C-C | [CH2]C(CN)c1ccc(C)cc1 + Clc1cc[c]cc1 | 104.6 |
| C-C | [CH3] (methyl radical) + NCC(Cc1ccc(Cl)cc1)c1cc[c]cc1 | 103.5 |
| C-C | Cc1cc[c]cc1 + NC[CH]Cc1ccc(Cl)cc1 | 103.2 |
| N-H | Cc1ccc(C(C[NH])Cc2ccc(Cl)cc2)cc1 + [H] (hydrogen atom) | 100.2 |
| C-Cl | Cc1ccc(C(CN)Cc2cc[c]cc2)cc1 + [Cl] (chlorine atom) | 97.3 |
| C-H | Cc1ccc(C([CH]N)Cc2ccc(Cl)cc2)cc1 + [H] (hydrogen atom) | 91.3 |
| C-H | Cc1ccc([C](CN)Cc2ccc(Cl)cc2)cc1 + [H] (hydrogen atom) | 90.0 |
| C-H | [CH2]c1ccc(C(CN)Cc2ccc(Cl)cc2)cc1 + [H] (hydrogen atom) | 89.4 |
| C-H | Cc1ccc(C([CH]c2ccc(Cl)cc2)CN)cc1 + [H] (hydrogen atom) | 89.0 |
| C-N | [CH2]C(Cc1ccc(Cl)cc1)c1ccc(C)cc1 + [NH2] (amino radical) | 86.3 |
| C-C | Cc1ccc([CH]Cc2ccc(Cl)cc2)cc1 + [CH2]N | 71.6 |
| C-C | Cc1ccc([CH]CN)cc1 + [CH2]c1ccc(Cl)cc1 | 66.9 |

C=CCOC(C=C)C1CC1

| bond | radicals formed | enthalpy of homolysis (kcal/mol) |
| --- | --- | --- |
| C-H | [CH]=CCOC(C=C)C1CC1 + [H] (hydrogen atom) | 111.1 |
| C-H | [CH]=CC(OCC=C)C1CC1 + [H] (hydrogen atom) | 111.1 |
| C-H | C=[C]C(OCC=C)C1CC1 + [H] (hydrogen atom) | 109.5 |
| C-H | C=[C]COC(C=C)C1CC1 + [H] (hydrogen atom) | 109.5 |
| C-H | C=CCOC(C=C)C1[CH]C1 + [H] (hydrogen atom) | 108.9 |
| C-H | C=CCOC(C=C)[C]1CC1 + [H] (hydrogen atom) | 108.0 |
| C-C | [CH]=C (vinyl radical) + [CH2]OC(C=C)C1CC1 | 96.9 |
| C-C | C=CCO[CH]C1CC1 + [CH]=C (vinyl radical) | 95.3 |
| C-H | C=CCO[C](C=C)C1CC1 + [H] (hydrogen atom) | 81.8 |
| C-C | C=C[CH]OCC=C + [CH]1CC1 | 81.0 |
| C-H | C=C[CH]OC(C=C)C1CC1 + [H] (hydrogen atom) | 80.5 |
| C-O | [CH2]C=C (allyl radical) + C=CC([O])C1CC1 | 71.5 |
| C-O | C=CC[O] + C=C[CH]C1CC1 | 71.1 |

C#CC(c1nccc(S)n1)C1CCC(NO)CN1

| bond | radicals formed | enthalpy of homolysis (kcal/mol) |
| --- | --- | --- |
| C-H | [C]#CC(c1nccc(S)n1)C1CCC(NO)CN1 + [H] (hydrogen atom) | 133.3 |
| C-H | C#CC(c1nc[c]c(S)n1)C1CCC(NO)CN1 + [H] (hydrogen atom) | 115.0 |
| C-C | [C]#C + ONC1CCC([CH]c2nccc(S)n2)NC1 | 112.6 |
| C-H | C#CC(c1n[c]cc(S)n1)C1CCC(NO)CN1 + [H] (hydrogen atom) | 107.0 |
| C-H | C#CC(c1nccc(S)n1)C1C[CH]C(NO)CN1 + [H] (hydrogen atom) | 99.6 |
| C-H | C#CC(c1nccc(S)n1)C1[CH]CC(NO)CN1 + [H] (hydrogen atom) | 99.1 |
| N-H | C#CC(c1nccc(S)n1)C1CCC(NO)C[N]1 + [H] (hydrogen atom) | 96.9 |
| C-H | C#CC(c1nccc(S)n1)C1CC[C](NO)CN1 + [H] (hydrogen atom) | 95.2 |
| C-H | C#CC(c1nccc(S)n1)C1CCC(NO)[CH]N1 + [H] (hydrogen atom) | 91.7 |
| C-H | C#CC([C]1CCC(NO)CN1)c1nccc(S)n1 + [H] (hydrogen atom) | 91.6 |
| C-C | C#C[CH]C1CCC(NO)CN1 + Sc1ccn[c]n1 | 89.4 |
| S-H | C#CC(c1nccc([S])n1)C1CCC(NO)CN1 + [H] (hydrogen atom) | 89.2 |
| C-S | C#CC(c1n[c]ccn1)C1CCC(NO)CN1 + [SH] (sulfanyl radical) | 85.2 |
| C-H | C#C[C](c1nccc(S)n1)C1CCC(NO)CN1 + [H] (hydrogen atom) | 81.7 |
| N-H | C#CC(c1nccc(S)n1)C1CCC([N]O)CN1 + [H] (hydrogen atom) | 80.9 |
| O-H | C#CC(c1nccc(S)n1)C1CCC(N[O])CN1 + [H] (hydrogen atom) | 75.0 |
| C-N | C#CC(c1nccc(S)n1)C1CC[CH]CN1 + [NH]O | 71.6 |
| C-C | C#C[CH]c1nccc(S)n1 + ONC1CC[CH]NC1 | 66.1 |
| N-O | C#CC(c1nccc(S)n1)C1CCC([NH])CN1 + [OH] (hydroxyl radical) | 63.4 |

Oc1ccc(-c2ccccc2)nc1

| bond | radicals formed | enthalpy of homolysis (kcal/mol) |
| --- | --- | --- |
| C-C | Oc1cc[c]nc1 + [c]1ccccc1 (phenyl radical) | 114.5 |
| C-H | Oc1ccc(-c2[c]cccc2)nc1 + [H] (hydrogen atom) | 114.1 |
| C-H | Oc1ccc(-c2cc[c]cc2)nc1 + [H] (hydrogen atom) | 112.9 |
| C-H | Oc1[c]cc(-c2ccccc2)nc1 + [H] (hydrogen atom) | 112.6 |
| C-H | Oc1ccc(-c2c[c]ccc2)nc1 + [H] (hydrogen atom) | 112.5 |
| C-H | Oc1c[c]c(-c2ccccc2)nc1 + [H] (hydrogen atom) | 111.4 |
| C-O | [OH] (hydroxyl radical) + [c]1ccc(-c2ccccc2)nc1 | 111.1 |
| C-H | Oc1[c]nc(-c2ccccc2)cc1 + [H] (hydrogen atom) | 107.6 |
| O-H | [O]c1ccc(-c2ccccc2)nc1 + [H] (hydrogen atom) | 84.8 |

C#Cc1[nH]ncc1F

| bond | radicals formed | enthalpy of homolysis (kcal/mol) |
| --- | --- | --- |
| C-C | [C]#C + Fc1[c][nH]nc1 | 147.6 |
| C-F | C#Cc1[c]cn[nH]1 + [F] (fluorine atom) | 127.1 |
| C-H | C#Cc1[nH]n[c]c1F + [H] (hydrogen atom) | 119.0 |
| N-H | C#CC1=C(F)C=N[N]1 + [H] (hydrogen atom) | 105.5 |

NCOC(=O)c1cccc(S)c1

| bond | radicals formed | enthalpy of homolysis (kcal/mol) |
| --- | --- | --- |
| C-H | NCOC(=O)c1[c]ccc(S)c1 + [H] (hydrogen atom) | 114.3 |
| C-H | NCOC(=O)c1[c]c(S)ccc1 + [H] (hydrogen atom) | 113.8 |
| C-H | NCOC(=O)c1cc[c]c(S)c1 + [H] (hydrogen atom) | 113.1 |
| C-H | NCOC(=O)c1c[c]cc(S)c1 + [H] (hydrogen atom) | 112.9 |
| C-C | NCO[C]=O + Sc1c[c]ccc1 | 106.1 |
| N-H | [NH]COC(=O)c1cccc(S)c1 + [H] (hydrogen atom) | 103.8 |
| C-O | NC[O] + O=[C]c1cccc(S)c1 | 99.8 |
| C-H | N[CH]OC(=O)c1cccc(S)c1 + [H] (hydrogen atom) | 97.0 |
| C-N | [NH2] (amino radical) + [CH2]OC(=O)c1cccc(S)c1 | 90.5 |
| C-O | [CH2]N + [O]C(=O)c1cccc(S)c1 | 87.6 |
| C-S | NCOC(=O)c1c[c]ccc1 + [SH] (sulfanyl radical) | 86.3 |
| S-H | NCOC(=O)c1cccc([S])c1 + [H] (hydrogen atom) | 80.9 |